Computed conformers (isolated molecules, atoms numbered as in the SMILES, hydrogens last, ±0.1 kcal/mol):

CSCO/C=C\C1CC1:

conformer: shape | relative energy (kcal/mol)
1: C1-S2-C3-O4 -60°; S2-C3-O4-C5 -67°; C3-O4-C5-C6 160°; C5-C6-C7-C8 148° | 0.00
2: C1-S2-C3-O4 -60°; S2-C3-O4-C5 -68°; C3-O4-C5-C6 175°; C5-C6-C7-C8 -32° | 1.55
3: C1-S2-C3-O4 -63°; S2-C3-O4-C5 -69°; C3-O4-C5-C6 167°; C5-C6-C7-C8 113° | 1.81
4: C1-S2-C3-O4 -68°; S2-C3-O4-C5 180°; C3-O4-C5-C6 -162°; C5-C6-C7-C8 -144° | 2.15

CSCO/C=C\CCl:

1: C1-S2-C3-O4 -59°; S2-C3-O4-C5 -63°; C3-O4-C5-C6 159°; C5-C6-C7-Cl8 -102° | 0.00
2: C1-S2-C3-O4 63°; S2-C3-O4-C5 68°; C3-O4-C5-C6 -174°; C5-C6-C7-Cl8 -113° | 0.59
3: C1-S2-C3-O4 63°; S2-C3-O4-C5 69°; C3-O4-C5-C6 170°; C5-C6-C7-Cl8 -112° | 0.60
4: C1-S2-C3-O4 68°; S2-C3-O4-C5 -173°; C3-O4-C5-C6 174°; C5-C6-C7-Cl8 -110° | 2.45
5: C1-S2-C3-O4 68°; S2-C3-O4-C5 -172°; C3-O4-C5-C6 -168°; C5-C6-C7-Cl8 116° | 2.70

CSCO/C=C/N(C)C:

1: C1-S2-C3-O4 -63°; S2-C3-O4-C5 -70°; C3-O4-C5-C6 -142°; C5-C6-N7-C8 -142° | 0.00
2: C1-S2-C3-O4 63°; S2-C3-O4-C5 75°; C3-O4-C5-C6 0°; C5-C6-N7-C8 5° | 0.61
3: C1-S2-C3-O4 -67°; S2-C3-O4-C5 177°; C3-O4-C5-C6 8°; C5-C6-N7-C8 5° | 1.58
4: C1-S2-C3-O4 -69°; S2-C3-O4-C5 179°; C3-O4-C5-C6 -1°; C5-C6-N7-C8 -136° | 1.60